Proton affinities, calculated (isolated molecules, 298.15 K, machine-learned potential, ±0.5 kcal/mol):

**Clc1cncc(C2CC2)c1**

ion formed             atom  proton affinity (kcal/mol)
Clc1c[nH+]cc(C2CC2)c1  N     222.4

**FC(F)(F)c1cncc(-c2ccccc2)c1**

ion formed                       atom  proton affinity (kcal/mol)
FC(F)(F)c1c[nH+]cc(-c2ccccc2)c1  N     218.4

**FC(F)(F)c1cncc(Br)c1**

ion formed                atom  proton affinity (kcal/mol)
FC(F)(F)c1c[nH+]cc(Br)c1  N     209.0

**FC(F)(F)c1cncc(C(F)(F)F)c1**

ion formed                      atom  proton affinity (kcal/mol)
FC(F)(F)c1c[nH+]cc(C(F)(F)F)c1  N     204.7

**FC(F)(F)c1cncc(Cl)c1**

ion formed                atom  proton affinity (kcal/mol)
FC(F)(F)c1c[nH+]cc(Cl)c1  N     208.4

**Fc1cncc(Br)c1**

ion formed         atom  proton affinity (kcal/mol)
Fc1c[nH+]cc(Br)c1  N     211.1

**Fc1cncc(C2CC2)c1**

ion formed            atom  proton affinity (kcal/mol)
Fc1c[nH+]cc(C2CC2)c1  N     221.3

**Fc1cncc(Cc2ccccc2)c1**

ion formed                atom  proton affinity (kcal/mol)
Fc1c[nH+]cc(Cc2ccccc2)c1  N     222.2

**Fc1cncc(Cl)c1**

ion formed         atom  proton affinity (kcal/mol)
Fc1c[nH+]cc(Cl)c1  N     210.5

**N#Cc1cncc(Br)c1**

ion formed           atom  proton affinity (kcal/mol)
N#Cc1c[nH+]cc(Br)c1  N     205.0
[NH+]#Cc1cncc(Br)c1  N     185.9

**N#Cc1cncc(C#N)c1**

ion formed            atom  proton affinity (kcal/mol)
N#Cc1c[nH+]cc(C#N)c1  N     196.9
N#Cc1cncc(C#[NH+])c1  N     180.3

**N#Cc1cncc(C(=O)O)c1**

ion formed               atom  proton affinity (kcal/mol)
N#Cc1c[nH+]cc(C(=O)O)c1  N     205.8
[NH+]#Cc1cncc(C(=O)O)c1  N     186.5
N#Cc1cncc(C(O)=[OH+])c1  O     181.7